Geometry, computed (isolated molecules, Å, at the energy minimum):

N#COC(=O)c1nc(/N=C(\N)c2ncns2)ns1, C7H3N7O2S2:

21
N#COC(=O)c1nc(/N=C(\N)c2ncns2)ns1
N 0.8857 5.7556 -3.7936
C 0.6549 4.7781 -3.2194
O 0.4602 3.6873 -2.5257
C -0.6663 2.9579 -2.8862
O -1.4104 3.2791 -3.7553
C -0.7970 1.7535 -2.0460
N 0.0160 1.3984 -1.0949
C -0.4470 0.2246 -0.5502
N 0.2753 -0.3188 0.4744
C -0.1023 -1.4272 1.0401
N -1.1581 -2.2023 0.7822
C 0.7649 -1.9032 2.1307
N 0.5382 -2.9988 2.8148
C 1.5346 -3.1266 3.7350
N 2.4826 -2.2178 3.7910
S 2.1702 -1.0891 2.6373
N -1.5661 -0.2917 -1.0653
S -2.1032 0.6747 -2.2716
H -1.2809 -3.0294 1.3416
H -1.7966 -1.9382 0.0489
H 1.5453 -3.9662 4.4122

Rotational constants (GHz): 0.844, 0.144, 0.123

N#COC(=O)c1nonc1S(N)(=O)=O, C4H2N4O5S:

16
N#COC(=O)c1nonc1S(N)(=O)=O
N 2.8238 -1.8262 3.2784
C 2.5162 -1.0742 2.4553
O 2.2353 -0.1860 1.5341
C 1.0522 -0.4031 0.8519
O 0.3094 -1.3012 1.0880
C 0.8694 0.6085 -0.2001
N 1.8639 1.2808 -0.7124
O 1.3216 2.0389 -1.6917
N -0.0346 1.8461 -1.7934
C -0.3286 0.9630 -0.8850
S -2.0064 0.4706 -0.5458
N -2.0554 -1.1134 -0.7961
O -2.1359 0.6890 0.8495
O -2.8148 1.0930 -1.5246
H -1.5173 -1.6741 -0.1512
H -2.0989 -1.4118 -1.7570

Rotational constants (GHz): 1.098, 0.455, 0.346

N#CO[C@@H](F)[C@@H](Br)[C@@H]1N[C@H]1COc1ccnc2cnc(CN)nc12, C14H14BrFN6O2:

38
N#CO[C@@H](F)[C@@H](Br)[C@@H]1N[C@H]1COc1ccnc2cnc(CN)nc12
N -1.7694 0.9342 -6.9484
C -2.1917 0.7799 -5.8804
O -2.7061 0.6111 -4.7007
C -1.8082 0.0849 -3.7348
F -1.0323 1.1143 -3.2918
C -2.6231 -0.4477 -2.5770
Br -3.6490 -1.9560 -3.2277
C -1.6973 -0.7863 -1.4374
N -0.7415 -1.8779 -1.6771
C -1.7604 -2.0201 -0.6343
C -1.3491 -2.0019 0.8102
O -0.3392 -1.0162 0.9500
C 0.1930 -0.8259 2.1655
C -0.1317 -1.5174 3.3077
C 0.5287 -1.1941 4.5162
N 1.4461 -0.2651 4.6481
C 1.7593 0.4197 3.5156
C 2.7337 1.4485 3.5643
N 3.0757 2.1455 2.5126
C 2.4478 1.8382 1.3361
C 2.8777 2.6838 0.1607
N 2.3092 2.3616 -1.1289
N 1.5355 0.9142 1.1610
C 1.1825 0.1949 2.2591
H -1.1642 -0.6700 -4.1815
H -3.3493 0.3053 -2.2795
H -1.3080 0.0916 -0.9369
H 0.1413 -1.6214 -1.2451
H -2.5241 -2.7503 -0.8654
H -2.2033 -1.7613 1.4488
H -0.9560 -2.9803 1.1001
H -0.8749 -2.2994 3.3092
H 0.2700 -1.7457 5.4115
H 3.2138 1.6682 4.5107
H 2.6474 3.7213 0.4104
H 3.9656 2.6329 0.1036
H 1.2992 2.3737 -1.0720
H 2.5524 1.4130 -1.3823

Rotational constants (GHz): 0.333, 0.094, 0.075

N#CO[C@@H](F)[C@@H](Br)[C@H]1N[C@@H]1COc1ccnc2cnc(CN)nc12, C14H14BrFN6O2:

38
N#CO[C@@H](F)[C@@H](Br)[C@H]1N[C@@H]1COc1ccnc2cnc(CN)nc12
N 3.9898 -0.8388 -1.0936
C 3.6840 0.2565 -0.8726
O 3.3659 1.4901 -0.6283
C 2.0501 1.6379 -0.1051
F 2.0380 1.0635 1.1303
C 1.7603 3.1179 0.0600
Br 1.8053 3.9844 -1.6688
C 0.4203 3.2279 0.7402
N -0.5138 4.3482 0.6493
C -0.8320 3.0815 -0.0178
C -1.8695 2.1656 0.5488
O -1.3863 0.8895 0.1310
C -1.8705 -0.2219 0.6932
C -2.8767 -0.2904 1.6257
C -3.2531 -1.5553 2.1356
N -2.7151 -2.6997 1.7843
C -1.7290 -2.6269 0.8490
C -1.1003 -3.8138 0.3992
N -0.1697 -3.8127 -0.5197
C 0.1912 -2.6013 -1.0409
C 1.1935 -2.6663 -2.1664
N 2.3507 -3.5090 -1.9283
N -0.2882 -1.4311 -0.6815
C -1.2644 -1.4408 0.2656
H 1.3270 1.1126 -0.7307
H 2.5576 3.5736 0.6431
H 0.4485 2.7904 1.7306
H -0.2013 5.0120 -0.0536
H -0.7502 3.0593 -1.0970
H -1.8950 2.2415 1.6375
H -2.8700 2.3365 0.1471
H -3.3855 0.5945 1.9769
H -4.0452 -1.6027 2.8727
H -1.4069 -4.7616 0.8262
H 1.5222 -1.6566 -2.3991
H 0.6568 -3.0453 -3.0407
H 3.0016 -3.0378 -1.3145
H 2.0600 -4.3715 -1.4876

Rotational constants (GHz): 0.278, 0.139, 0.102

N#CO[C@@H](F)[C@@H]1C[N@]1CC(N)=O, C6H8FN3O2:

20
N#CO[C@@H](F)[C@@H]1C[N@]1CC(N)=O
N -4.2099 -0.8331 0.0019
C -3.3194 -0.8661 -0.7396
O -2.3566 -0.9302 -1.6070
C -1.1020 -0.3875 -1.1651
F -1.2590 0.9605 -1.0503
C -0.7003 -1.0211 0.1328
C -1.0530 -0.3887 1.4275
N 0.3408 -0.5112 1.0135
C 1.0553 0.7109 0.6932
C 2.0739 0.4506 -0.4017
N 3.2592 1.0879 -0.2510
O 1.8174 -0.2378 -1.3716
H -0.4138 -0.5923 -1.9751
H -0.6978 -2.1009 0.0542
H -1.5024 0.5954 1.3790
H -1.3577 -1.0082 2.2569
H 1.5494 1.0408 1.6070
H 0.4110 1.5252 0.3471
H 3.5012 1.5530 0.6016
H 3.9636 0.9530 -0.9532

Rotational constants (GHz): 2.280, 0.552, 0.500

N#CO[C@@H](F)[C@H]1C[N@@]1CC(N)=O, C6H8FN3O2:

20
N#CO[C@@H](F)[C@H]1C[N@@]1CC(N)=O
N 5.0099 -0.3695 0.2192
C 4.0240 0.2362 0.1565
O 2.9372 0.9406 0.0563
C 1.7549 0.2544 0.4648
F 1.8019 0.1089 1.8171
C 0.6114 1.1270 0.0757
C -0.0697 0.8915 -1.2200
N -0.7423 0.5936 0.0388
C -0.9541 -0.8142 0.3540
C -2.3889 -1.2472 0.0879
N -3.2736 -0.2384 -0.0615
O -2.6762 -2.4263 0.0382
H 1.7469 -0.7392 0.0213
H 0.6952 2.1311 0.4709
H 0.2665 0.0466 -1.8107
H -0.4523 1.7315 -1.7795
H -0.7628 -0.9735 1.4158
H -0.3194 -1.5011 -0.2120
H -2.9645 0.7105 0.0427
H -4.2443 -0.4625 -0.1755

Rotational constants (GHz): 2.309, 0.404, 0.381